Calculated conformers (gas phase, atoms numbered as in the SMILES, hydrogens last, ±0.004 eV)

**OC[C@]12CCC[C@@H](/N=N/c3ccncc3)[C@H]1CCOC2**

conformer: shape | ΔE (eV)
1: H21-O1-C2-C3 -180°; O1-C2-C3-C4 175°; C6-C7-N8-N9 -120°; N8-N9-C10-C11 -15°; C2 on C3 axial; C20 on C3 equatorial; N8 on C7 equatorial; C17 on C16 axial; C2 on C3 equatorial; C4 on C3 axial; C7 on C16 equatorial | 0.000
2: H21-O1-C2-C3 -179°; O1-C2-C3-C4 176°; C6-C7-N8-N9 -117°; N8-N9-C10-C11 175°; C2 on C3 axial; C20 on C3 equatorial; N8 on C7 equatorial; C17 on C16 axial; C2 on C3 equatorial; C4 on C3 axial; C7 on C16 equatorial | 0.000
3: H21-O1-C2-C3 77°; O1-C2-C3-C4 -62°; C6-C7-N8-N9 -113°; N8-N9-C10-C11 -165°; C2 on C3 axial; C20 on C3 equatorial; N8 on C7 equatorial; C17 on C16 axial; C2 on C3 equatorial; C4 on C3 axial; C7 on C16 equatorial | 0.022
4: H21-O1-C2-C3 73°; O1-C2-C3-C4 172°; C6-C7-N8-N9 -114°; N8-N9-C10-C11 -8°; C2 on C3 axial; C20 on C3 equatorial; N8 on C7 equatorial; C17 on C16 axial; C2 on C3 equatorial; C4 on C3 axial; C7 on C16 equatorial | 0.025
5: H21-O1-C2-C3 179°; O1-C2-C3-C4 -60°; C6-C7-N8-N9 -1°; N8-N9-C10-C11 162°; C2 on C3 axial; C20 on C3 equatorial; N8 on C7 equatorial; C17 on C16 axial; C2 on C3 equatorial; C4 on C3 axial; C7 on C16 equatorial | 0.035

**OC[C@]12CCCC[C@H](C#Cc3cccc(/C=N/O)c3)[C@]1(F)CCC2**

1: H25-O1-C2-C3 -91°; O1-C2-C3-C4 -175°; C14-C15-C16-N17 1°; C16-N17-O18-H41 -180° | 0.000
2: H25-O1-C2-C3 179°; O1-C2-C3-C4 -59°; C14-C15-C16-N17 179°; C16-N17-O18-H41 179° | 0.012
3: H25-O1-C2-C3 -68°; O1-C2-C3-C4 -54°; C14-C15-C16-N17 -179°; C16-N17-O18-H41 180° | 0.024
4: H25-O1-C2-C3 -70°; O1-C2-C3-C4 -54°; C14-C15-C16-N17 -1°; C16-N17-O18-H41 180° | 0.026
5: H25-O1-C2-C3 -68°; O1-C2-C3-C4 -56°; C14-C15-C16-N17 1°; C16-N17-O18-H41 180° | 0.064

**OC[C@]12CCCC[C@H](C#Cc3cccc(/C=N/O)c3)[C@@]1(F)CCC2**

1: H25-O1-C2-C3 -173°; O1-C2-C3-C4 -49°; C14-C15-C16-N17 0°; C16-N17-O18-H41 180° | 0.000
2: H25-O1-C2-C3 -172°; O1-C2-C3-C4 -49°; C14-C15-C16-N17 -179°; C16-N17-O18-H41 -180° | 0.003
3: H25-O1-C2-C3 -48°; O1-C2-C3-C4 -171°; C14-C15-C16-N17 -1°; C16-N17-O18-H41 -180° | 0.011
4: H25-O1-C2-C3 74°; O1-C2-C3-C4 -53°; C14-C15-C16-N17 0°; C16-N17-O18-H41 -180° | 0.020
5: H25-O1-C2-C3 74°; O1-C2-C3-C4 -53°; C14-C15-C16-N17 180°; C16-N17-O18-H41 180° | 0.022

**OC[C@@]12CCCC[C@@]1(COc1ccccc1)CCCC2**

1: H21-O1-C2-C3 -175°; O1-C2-C3-C4 63°; C7-C8-C9-O10 58°; C8-C9-O10-C11 -180°; C9-O10-C11-C12 179°; C2 on C3 axial; C20 on C3 equatorial; C9 on C8 axial; C17 on C8 equatorial; C2 on C3 axial; C4 on C3 equatorial; C7 on C8 equatorial; C9 on C8 axial | 0.000
2: H21-O1-C2-C3 -75°; O1-C2-C3-C4 62°; C7-C8-C9-O10 59°; C8-C9-O10-C11 -178°; C9-O10-C11-C12 -3°; C2 on C3 axial; C20 on C3 equatorial; C9 on C8 axial; C17 on C8 equatorial; C2 on C3 axial; C4 on C3 equatorial; C7 on C8 equatorial; C9 on C8 axial | 0.007
3: H21-O1-C2-C3 180°; O1-C2-C3-C4 -59°; C7-C8-C9-O10 59°; C8-C9-O10-C11 -178°; C9-O10-C11-C12 179°; C2 on C3 axial; C20 on C3 equatorial; C9 on C8 axial; C17 on C8 equatorial; C2 on C3 axial; C4 on C3 equatorial; C7 on C8 equatorial; C9 on C8 axial | 0.149
4: H21-O1-C2-C3 70°; O1-C2-C3-C4 57°; C7-C8-C9-O10 -62°; C8-C9-O10-C11 177°; C9-O10-C11-C12 2°; C2 on C3 axial; C20 on C3 equatorial; C9 on C8 axial; C17 on C8 equatorial; C2 on C3 axial; C4 on C3 equatorial; C7 on C8 equatorial; C9 on C8 axial | 0.158